Isomers, calculated (gas phase, 298.15 K, ±0.6 kcal/mol)

C17H16O:

| isomer | enthalpy above the lowest of these (kcal/mol) |
| --- | --- |
| C(=CCCc1ccccc1)=COc1ccccc1 | 32.2 |
| CC#Cc1cccc(Cc2ccc(OC)cc2)c1 | 25.3 |
| Cc1ccc([C@H]2C=C[C@@H](c3ccco3)C=C2)cc1 | 15.1 |
| Cc1ccc(-c2cccc(/C=C/[C@@H]3CO3)c2)cc1 | 16.0 |
| O=C(CC1CC1)c1cccc(-c2ccccc2)c1 | 0.0 |

C6H10F3NO:

| isomer | enthalpy above the lowest of these (kcal/mol) |
| --- | --- |
| FC(F)(F)[C@@H]1NCCCCO1 | 0.0 |
| CNC1(OC(F)(F)F)CCC1 | 6.2 |